Computed conformers of NC(=O)COC(=S)COc1ccccc1 (gas phase, atoms numbered as in the SMILES, hydrogens last, from a machine-learned potential, ±0.4 kJ/mol)

conformer: shape | relative energy (kJ/mol)
1: H16-N1-C2-O3 0°; N1-C2-C4-O5 14°; C2-C4-O5-C6 -158°; C4-O5-C6-S7 -4°; O5-C6-C8-O9 -14° | 0.00
2: H16-N1-C2-O3 -4°; N1-C2-C4-O5 -11°; C2-C4-O5-C6 -88°; C4-O5-C6-S7 0°; O5-C6-C8-O9 -32° | 1.73
3: H16-N1-C2-O3 -4°; N1-C2-C4-O5 -9°; C2-C4-O5-C6 -83°; C4-O5-C6-S7 -12°; O5-C6-C8-O9 -59° | 11.31
4: H16-N1-C2-O3 2°; N1-C2-C4-O5 7°; C2-C4-O5-C6 -172°; C4-O5-C6-S7 -3°; O5-C6-C8-O9 -31° | 11.48